**Computed geometry (gas phase, Å, at the energy minimum)**

24
C8H12O4
H -2.1207 2.3381 0.0126
H -4.2118 0.1070 -0.1206
H 0.2556 -1.5113 -0.8424
H -1.9918 -0.4523 -1.2376
H 5.4445 -0.1367 -1.2855
H -3.3189 0.5696 1.3173
C 1.5605 -0.6418 0.5680
C 2.8172 -1.2870 0.0885
C -3.0509 1.9040 -0.3495
H -3.0086 1.8670 -1.4389
H -2.4167 -1.4810 0.1075
O 1.7536 0.1623 1.6028
O -0.7610 0.5960 1.4837
C -0.8297 -0.1711 0.5156
H 0.8622 0.5406 1.8195
C 0.3436 -0.8503 0.0053
C -3.2620 0.5123 0.2307
O 4.9534 -0.7825 -0.7617
H -3.8638 2.5721 -0.0700
H 2.5934 -2.1200 -0.5768
C -2.1526 -0.4521 -0.1562
H 3.3817 -1.6756 0.9347
O 3.3317 0.7111 -1.1730
C 3.6909 -0.3183 -0.6741

Structure: CCCC(=O)/C=C(\O)CC(=O)O